Conformers of C#C[C@@]1([C@@H](C)c2ccc3c(c2)CCC3)CCCc2cnccc21, calculated (isolated molecules, atoms numbered as in the SMILES, hydrogens last, ±0.4 kJ/mol)

conformer  shape                               energy above the lowest (kJ/mol)
1          C2-C3-C4-C5 59°; C3-C4-C6-C7 -92°   0.00
2          C2-C3-C4-C5 -53°; C3-C4-C6-C7 112°  0.50
3          C2-C3-C4-C5 -53°; C3-C4-C6-C7 -69°  1.00
4          C2-C3-C4-C5 48°; C3-C4-C6-C7 -98°   2.49
5          C2-C3-C4-C5 47°; C3-C4-C6-C7 81°    3.71